Computed geometry (isolated molecules, Å, at the energy minimum)

40
C12H21N3O3S
H -1.104 -0.943 -3.716
N -1.933 0.117 -2.145
C 2.598 1.755 4.042
O -1.137 2.285 1.564
H 5.382 -0.038 2.317
O 2.062 -0.243 2.036
S 4.362 1.531 3.708
H 0.918 2.715 3.068
C -0.501 1.792 0.645
O 0.280 0.091 -1.740
H -3.289 -3.829 -1.653
C -3.189 -2.780 -1.924
C -0.817 0.627 -1.600
H -0.406 2.674 -1.291
H 2.577 2.586 4.746
H -1.245 -3.103 -2.801
H -3.181 -1.034 -4.623
H -2.029 2.222 -0.753
H -1.148 -2.193 -1.292
C -1.914 -1.071 -2.997
C 4.365 0.032 2.705
N -3.224 -1.174 -3.626
C -0.993 1.898 -0.796
C -1.747 -2.356 -2.183
C 1.186 0.847 2.136
H 2.208 0.877 4.559
C 3.376 0.020 1.555
H 4.179 -0.841 3.331
H -3.626 -2.176 -1.128
H 1.018 0.620 0.018
H -4.931 -2.335 -3.177
H 2.374 2.648 2.094
C 1.769 2.086 2.805
N 0.680 1.162 0.805
C -3.852 -2.451 -3.253
H -2.816 0.590 -2.066
H 3.620 -0.802 0.882
H 3.416 0.951 0.987
H 0.354 0.483 2.741
H -3.640 -3.241 -3.980
SMILES: O=C(CC(=O)N[C@@H]1CCSCCO1)N[C@H]1CCCN1